Computed isomers (gas phase, 298.15 K, machine-learned potential, ±0.2 kcal/mol)

C6H13NO

isomer: relative enthalpy (kcal/mol)
CCC/N=C\COC: 3.1
CCC/N=C/COC: 0.0

C13H15ClFNOS

O=C(Nc1ccc(F)cc1)[C@H]1CCC[C@H](Cl)CS1: 0.6
O=C(Nc1ccc(F)cc1)[C@H]1CCC[C@@H](Cl)CS1: 0.0

C7H14BNO3

CC(C)(C)[C@H]1C(=O)N[C@H]1B(O)O: 2.1
CC(C)(C)[C@H]1C(=O)N[C@@H]1B(O)O: 0.0

C14H24N6O

NCCn1cc(NC(=O)[C@]23CCCC[C@H]2CCCN3)nn1: 3.5
NCCn1cc(NC(=O)[C@]23CCCC[C@@H]2CCCN3)nn1: 0.0

C8H16N2O2S

O=C[C@H]1C[C@H](NCS)N[C@@H]1CCO: 2.0
O=C[C@H]1C[C@H](NCS)N[C@H]1CCO: 1.4
O=C[C@H]1C[C@@H](NCS)N[C@@H]1CCO: 0.6
O=C[C@H]1C[C@@H](NCS)N[C@H]1CCO: 0.0

C12H9NOS

C=C/C=C(\C(=O)S)c1ccc(C#N)cc1: 1.7
C=C/C=C(/C(=O)S)c1ccc(C#N)cc1: 0.0